Conformers, calculated (isolated molecules, atoms numbered as in the SMILES, hydrogens last, ±0.4 kJ/mol)

Clc1ccc(CO/C=C/c2ccccc2)cc1:

{"conformer": "1", "shape": "C4-C5-C6-O7 152°; C5-C6-O7-C8 -74°; C6-O7-C8-C9 4°; C8-C9-C10-C11 -154°", "energy_above_the_lowest_kj_per_mol": 0.00}
{"conformer": "2", "shape": "C4-C5-C6-O7 -30°; C5-C6-O7-C8 -74°; C6-O7-C8-C9 2°; C8-C9-C10-C11 164°", "energy_above_the_lowest_kj_per_mol": 1.09}
{"conformer": "3", "shape": "C4-C5-C6-O7 -79°; C5-C6-O7-C8 179°; C6-O7-C8-C9 1°; C8-C9-C10-C11 22°", "energy_above_the_lowest_kj_per_mol": 1.60}
{"conformer": "4", "shape": "C4-C5-C6-O7 -138°; C5-C6-O7-C8 67°; C6-O7-C8-C9 174°; C8-C9-C10-C11 161°", "energy_above_the_lowest_kj_per_mol": 5.49}
{"conformer": "5", "shape": "C4-C5-C6-O7 146°; C5-C6-O7-C8 -70°; C6-O7-C8-C9 162°; C8-C9-C10-C11 -23°", "energy_above_the_lowest_kj_per_mol": 5.83}

Clc1ccc(CO/C=C\c2ccco2)cc1:

{"conformer": "1", "shape": "C4-C5-C6-O7 -24°; C5-C6-O7-C8 -72°; C6-O7-C8-C9 157°; C8-C9-C10-C11 4°", "energy_above_the_lowest_kj_per_mol": 0.00}
{"conformer": "2", "shape": "C4-C5-C6-O7 18°; C5-C6-O7-C8 73°; C6-O7-C8-C9 -160°; C8-C9-C10-C11 -3°", "energy_above_the_lowest_kj_per_mol": 0.09}
{"conformer": "3", "shape": "C4-C5-C6-O7 -28°; C5-C6-O7-C8 -68°; C6-O7-C8-C9 159°; C8-C9-C10-C11 5°", "energy_above_the_lowest_kj_per_mol": 0.15}
{"conformer": "4", "shape": "C4-C5-C6-O7 115°; C5-C6-O7-C8 180°; C6-O7-C8-C9 -178°; C8-C9-C10-C11 0°", "energy_above_the_lowest_kj_per_mol": 3.72}

FC(F)(F)/C=C/OCC1CC1:

{"conformer": "1", "shape": "F1-C2-C5-C6 -1°; C5-C6-O7-C8 -2°; C6-O7-C8-C9 -179°; O7-C8-C9-C10 -83°", "energy_above_the_lowest_kj_per_mol": 0.00}
{"conformer": "2", "shape": "F1-C2-C5-C6 -3°; C5-C6-O7-C8 -1°; C6-O7-C8-C9 -79°; O7-C8-C9-C10 -80°", "energy_above_the_lowest_kj_per_mol": 4.02}
{"conformer": "3", "shape": "F1-C2-C5-C6 -119°; C5-C6-O7-C8 167°; C6-O7-C8-C9 -77°; O7-C8-C9-C10 160°", "energy_above_the_lowest_kj_per_mol": 7.17}
{"conformer": "4", "shape": "F1-C2-C5-C6 123°; C5-C6-O7-C8 173°; C6-O7-C8-C9 -75°; O7-C8-C9-C10 -78°", "energy_above_the_lowest_kj_per_mol": 8.19}
{"conformer": "5", "shape": "F1-C2-C5-C6 -1°; C5-C6-O7-C8 178°; C6-O7-C8-C9 178°; O7-C8-C9-C10 151°", "energy_above_the_lowest_kj_per_mol": 8.37}

FC(F)(F)/C=C\OCC1CC1:

{"conformer": "1", "shape": "F1-C2-C5-C6 -177°; C5-C6-O7-C8 162°; C6-O7-C8-C9 -79°; O7-C8-C9-C10 159°", "energy_above_the_lowest_kj_per_mol": 0.00}
{"conformer": "2", "shape": "F1-C2-C5-C6 175°; C5-C6-O7-C8 -166°; C6-O7-C8-C9 76°; O7-C8-C9-C10 78°", "energy_above_the_lowest_kj_per_mol": 0.78}
{"conformer": "3", "shape": "F1-C2-C5-C6 -60°; C5-C6-O7-C8 177°; C6-O7-C8-C9 176°; O7-C8-C9-C10 81°", "energy_above_the_lowest_kj_per_mol": 0.96}
{"conformer": "4", "shape": "F1-C2-C5-C6 178°; C5-C6-O7-C8 -175°; C6-O7-C8-C9 -177°; O7-C8-C9-C10 151°", "energy_above_the_lowest_kj_per_mol": 1.15}
{"conformer": "5", "shape": "F1-C2-C5-C6 -135°; C5-C6-O7-C8 168°; C6-O7-C8-C9 -75°; O7-C8-C9-C10 -78°", "energy_above_the_lowest_kj_per_mol": 2.51}

FC(F)(F)/C=C\OCCCl:

{"conformer": "1", "shape": "F1-C2-C5-C6 -56°; C5-C6-O7-C8 161°; C6-O7-C8-C9 -82°; O7-C8-C9-Cl10 -179°", "energy_above_the_lowest_kj_per_mol": 0.00}
{"conformer": "2", "shape": "F1-C2-C5-C6 -127°; C5-C6-O7-C8 173°; C6-O7-C8-C9 -94°; O7-C8-C9-Cl10 71°", "energy_above_the_lowest_kj_per_mol": 1.41}
{"conformer": "3", "shape": "F1-C2-C5-C6 -125°; C5-C6-O7-C8 -175°; C6-O7-C8-C9 -174°; O7-C8-C9-Cl10 -180°", "energy_above_the_lowest_kj_per_mol": 2.36}
{"conformer": "4", "shape": "F1-C2-C5-C6 -176°; C5-C6-O7-C8 165°; C6-O7-C8-C9 156°; O7-C8-C9-Cl10 -70°", "energy_above_the_lowest_kj_per_mol": 2.56}

FC(F)(F)/C=C/OCOC(F)(F)F:

{"conformer": "1", "shape": "F1-C2-C5-C6 -122°; C5-C6-O7-C8 9°; C6-O7-C8-O9 -71°; O7-C8-O9-C10 -77°; C8-O9-C10-F11 -54°", "energy_above_the_lowest_kj_per_mol": 0.00}
{"conformer": "2", "shape": "F1-C2-C5-C6 0°; C5-C6-O7-C8 172°; C6-O7-C8-O9 -68°; O7-C8-O9-C10 -80°; C8-O9-C10-F11 -56°", "energy_above_the_lowest_kj_per_mol": 2.64}
{"conformer": "3", "shape": "F1-C2-C5-C6 -1°; C5-C6-O7-C8 172°; C6-O7-C8-O9 -68°; O7-C8-O9-C10 -76°; C8-O9-C10-F11 68°", "energy_above_the_lowest_kj_per_mol": 2.71}
{"conformer": "4", "shape": "F1-C2-C5-C6 122°; C5-C6-O7-C8 6°; C6-O7-C8-O9 -76°; O7-C8-O9-C10 163°; C8-O9-C10-F11 54°", "energy_above_the_lowest_kj_per_mol": 5.68}